# Conformers (calculated, isolated molecules, atoms numbered as in the SMILES, hydrogens last, ±0.4 kJ/mol)

## CCOc1ncnnc1OC(F)(F)F

conformer	shape	relative energy (kJ/mol)
1	C1-C2-O3-C4 180°; C2-O3-C4-N5 0°; N8-C9-O10-C11 0°; C9-O10-C11-F12 61°	0.0
2	C1-C2-O3-C4 -82°; C2-O3-C4-N5 -1°; N8-C9-O10-C11 0°; C9-O10-C11-F12 61°	1.7

## CC(=O)Nc1nc(N(C)C(N)=O)c[nH]1

conformer	shape	relative energy (kJ/mol)
1	C1-C2-N4-C5 180°; C2-N4-C5-N6 -180°; N6-C7-N8-C9 177°; C7-N8-C10-N11 -3°; N8-C10-N11-H22 11°; hydrogen bond N11-H···N6 1.91 Å; hydrogen bond N14-H···O3 2.04 Å	0.0
2	C1-C2-N4-C5 -179°; C2-N4-C5-N6 179°; N6-C7-N8-C9 7°; C7-N8-C10-N11 174°; N8-C10-N11-H22 -33°; hydrogen bond N14-H···O3 2.06 Å	10.3
3	C1-C2-N4-C5 180°; C2-N4-C5-N6 -180°; N6-C7-N8-C9 -36°; C7-N8-C10-N11 -2°; N8-C10-N11-H22 -165°; hydrogen bond N14-H···O3 2.04 Å	12.1